## Computed reaction enthalpies from bond strengths (gas phase, 298.15 K, bond dissociation enthalpies in kJ/mol, from a machine-learned potential, ±2 kJ/mol)

CC(=O)CC#CCF + S → CS + O=CCC#CCF
Broken: C-C in CC(=O)CC#CCF 359.3, S-H in S 380.5
Formed: C-S in CS 311.1, C-H in O=CCC#CCF 377.3
ΔH = 739.8 - 688.4 = 51.4 kJ/mol

CC(=O)CC#CCN + O → NCC#CCO + CC=O
Broken: C-C in CC(=O)CC#CCN 297.4, O-H in O 496.4
Formed: C-O in NCC#CCO 337.2, C-H in CC=O 372.9
ΔH = 793.8 - 710.1 = 83.7 kJ/mol

CC(=O)CC#CCOC(C)=O + BrBr → CC(=O)OBr + CC(=O)CC#CCBr
Broken: O-C in CC(=O)CC#CCOC(C)=O 315.1, Br-Br in BrBr 192.5
Formed: O-Br in CC(=O)OBr 177.8, C-Br in CC(=O)CC#CCBr 239.1
ΔH = 507.6 - 416.9 = 90.7 kJ/mol

CC(=O)NCC#CCC(C)(C)C + Br → CC(C)(C)CC#CBr + CNC(C)=O
Broken: C-C in CC(=O)NCC#CCC(C)(C)C 486.1, Br-H in Br 364.7
Formed: C-Br in CC(C)(C)CC#CBr 400.1, C-H in CNC(C)=O 391.9
ΔH = 850.8 - 792.0 = 58.8 kJ/mol